Conformers of COC(=O)[C@@H]1OCC[C@@H](O)[C@]1(C=O)S[C@H](C)Oc1ncccn1, computed (isolated molecules, atoms numbered as in the SMILES, hydrogens last, from a machine-learned potential, ±0.004 eV)

conformer  shape                                                                                                                                                                                                            ΔE (eV)
1          C1-O2-C3-O4 -1°; O2-C3-C5-O6 14°; C8-C9-O10-H33 -176°; C9-C11-C12-O13 8°; C9-C11-S14-C15 53°; C3 on C5 equatorial; O10 on C9 axial; C12 on C11 equatorial; S14 on C11 axial; hydrogen bond O10-H···O13 1.98 Å    0.000
2          C1-O2-C3-O4 2°; O2-C3-C5-O6 52°; C8-C9-O10-H33 -166°; C9-C11-C12-O13 150°; C9-C11-S14-C15 -43°; C3 on C5 axial; O10 on C9 equatorial; C12 on C11 axial; S14 on C11 equatorial                                    0.022
3          C1-O2-C3-O4 1°; O2-C3-C5-O6 -104°; C8-C9-O10-H33 78°; C9-C11-C12-O13 -44°; C9-C11-S14-C15 175°; C3 on C5 axial; O10 on C9 equatorial; C12 on C11 axial; S14 on C11 equatorial; hydrogen bond O10-H···O13 1.96 Å  0.093
4          C1-O2-C3-O4 6°; O2-C3-C5-O6 -158°; C8-C9-O10-H33 -170°; C9-C11-C12-O13 -6°; C9-C11-S14-C15 75°; hydrogen bond O10-H···O13 2.11 Å                                                                                 0.141
5          C1-O2-C3-O4 3°; O2-C3-C5-O6 -124°; C8-C9-O10-H33 48°; C9-C11-C12-O13 155°; C9-C11-S14-C15 61°; C3 on C5 axial; O10 on C9 equatorial; C12 on C11 axial; S14 on C11 equatorial                                     0.274